# Computed proton affinities (gas phase, 298.15 K, machine-learned potential, ±0.02 eV)

## O=Cc1ccc(Br)o1

ion formed: atom, proton affinity (eV)
[OH+]=Cc1ccc(Br)o1: O, 8.782

## COc1cc(F)n[nH]1

COc1cc(F)[nH+][nH]1: N, 9.193
C[OH+]c1cc(F)n[nH]1: O, 7.261

## CP(C)N1CC1C(=O)O

C[PH+](C)N1CC1C(=O)O: P, 10.021
CP(C)[NH+]1CC1C(=O)O: N, 9.667
CP(C)N1CC1C(O)=[OH+]: O, 8.829

## C=CCOC(C=C)COC

C=CC[OH+]C(C=C)COC: O, 9.127
C=CCOC(C=C)C[OH+]C: O, 8.962

## CN(C)c1cccc(C=CCS(C)(=O)=O)c1

C[NH+](C)c1cccc(C=CCS(C)(=O)=O)c1: N, 10.058

## CC(C#N)Cc1ccccc1

CC(C#[NH+])Cc1ccccc1: N, 8.480

## ClC1CCCC(C2CC2)N1

ClC1CCCC(C2CC2)[NH2+]1: N, 9.547

## CC#CC(O)COP(=O)(O)O

CC#CC(O)COP(O)(O)=[OH+]: O, 9.272
CC#CC(O)C[OH+]P(=O)(O)O: O, 7.948

## CSc1cc2ccc(C(N)=O)cc2o1

CSc1cc2ccc(C(N)=[OH+])cc2o1: O, 9.497
C[SH+]c1cc2ccc(C(N)=O)cc2o1: S, 8.438

## C=CC(OC(C)=N)N(C)C

C=CC(OC(C)=N)[NH+](C)C: N, 10.254

## Nc1ccc(C(CCO)C(=O)O)cc1

Nc1ccc(C(CCO)C(O)=[OH+])cc1: O, 9.398
[NH3+]c1ccc(C(CCO)C(=O)O)cc1: N, 9.181